Calculated geometry (gas phase, Å, at the energy minimum)

37
C13H18ClNO2S2
H 0.2428 -0.6478 3.0743
C -2.2902 1.5830 -1.4855
C -0.1249 0.7354 1.4875
S -1.9973 -1.1060 2.3705
C -1.8750 -2.7186 1.5486
C 1.5517 2.9626 1.1248
H -2.4640 1.7255 0.6557
H -2.1640 -2.6447 0.5017
N 0.5834 0.3419 -3.4129
H 0.1883 -1.6509 0.2034
H 1.2139 0.1157 -0.8287
H -3.2726 1.9946 -1.6700
C 0.2294 0.5144 -1.0199
H -0.1664 -3.3734 2.6826
Cl 0.0102 -4.4562 0.6168
C -0.2277 -0.6812 2.0922
H 1.4982 -1.4417 -2.7007
C -1.4971 1.2072 -2.5540
H 2.1576 -0.7487 -4.1947
H -1.8535 1.3320 -3.5687
C 1.7392 -0.5093 -3.2212
C -0.2200 0.6703 -2.3338
H 2.5415 3.3570 1.3444
C -0.4055 -3.0688 1.6661
O 2.4897 0.5340 1.0685
H 0.0693 0.1639 -4.2580
H 1.3835 2.9105 0.0534
O 1.6852 1.4415 3.2278
C 0.3606 -1.8225 1.2655
H 2.5045 0.0121 -2.6482
H -2.5183 -3.4309 2.0581
C -0.5750 0.8982 0.0579
H 1.4314 -1.9190 1.4301
S 1.5466 1.3327 1.8030
H -0.7286 1.3931 2.1178
H 0.7891 3.5562 1.6213
C -1.8361 1.4381 -0.1759
SMILES: CNc1cccc([C@@H]([C@@H]2C[C@H](Cl)CS2)S(C)(=O)=O)c1

37
C13H18ClNO2S2
H 0.7630 -3.2331 -3.1961
H -0.1795 -1.4933 0.6107
O 1.1609 -0.1373 2.3644
H 1.5568 -1.0454 -3.9903
H 3.9060 0.0640 1.5905
C 3.2001 0.1160 0.7643
C -0.7820 1.3294 0.5959
C 1.1513 -0.0312 -2.1413
H -1.3091 -4.9173 0.5031
S 1.7405 0.8216 1.4645
C -2.3515 3.0015 1.4312
N -0.1876 -3.7672 -0.8004
H -1.1464 0.4590 1.1382
C 0.7288 -2.3728 -2.5398
C -0.8999 2.5680 1.4790
H 1.4946 0.9323 -2.4923
C 1.1809 -1.1432 -2.9815
H -2.5148 3.9619 1.9129
C 0.1888 -1.4041 -0.4004
H -3.8201 2.9380 -0.1733
H -0.4096 -3.6189 1.2750
H 2.9797 -0.8724 0.3742
H -0.4495 -4.3891 -1.5447
S -1.9002 1.6270 -0.8279
C -2.7468 3.0310 -0.0346
C 0.2243 -2.5209 -1.2378
C 0.6198 1.0325 0.0601
Cl -3.3746 1.8310 2.3283
H -1.8835 -3.2437 0.3697
C 0.6551 -0.1673 -0.8508
H -0.5616 2.3715 2.4939
O 2.0790 2.1304 1.9518
H -0.2894 3.3761 1.0684
H 3.5753 0.7758 -0.0135
C -0.9953 -3.8828 0.3956
H 1.0005 1.9087 -0.4673
H -2.4041 3.9646 -0.4797
SMILES: CNc1cccc([C@@H]([C@H]2C[C@H](Cl)CS2)S(C)(=O)=O)c1

24
C9H13NO
H -2.1943 -0.1158 1.3221
C 0.6422 -1.5553 0.2632
H -2.1231 -1.5689 0.3247
H -2.2473 1.8623 -1.0418
C 0.2673 -0.2119 0.1242
H -0.5129 2.1468 -1.1657
C -1.2849 1.6533 -0.5748
C -1.0671 0.1438 -0.5181
N 1.7838 -1.9637 0.8093
H 3.9931 0.8575 1.9859
H -0.0144 -2.3429 -0.0834
C -2.2045 -0.4832 0.2958
C -1.1034 -0.4056 -1.9485
H -3.1665 -0.2285 -0.1513
H -0.2981 0.0210 -2.5467
O 3.2141 1.2828 1.6195
H 0.9604 1.8004 0.5324
H -0.9985 -1.4896 -1.9633
C 1.1608 0.7413 0.5940
H 3.5554 -1.3811 1.6986
H -1.2938 2.0959 0.4217
C 2.6286 -1.0321 1.2551
H -2.0538 -0.1515 -2.4199
C 2.3568 0.3248 1.1669
SMILES: CC(C)(C)c1cncc(O)c1

23
C11H10F2
C -1.4448 -2.7997 -1.0014
C -0.0286 -0.3874 -1.1229
H -0.2555 -3.2188 0.7366
C 0.7158 0.8816 -1.2208
H -0.9824 1.3647 2.5888
F 2.1904 3.0844 2.0319
C 0.5489 1.6412 1.1698
H -1.9910 -3.7309 -0.9528
H 1.6294 2.5883 -0.4557
H 1.1643 1.8738 3.2345
H 0.9964 -1.0961 0.6234
H 1.0679 1.1427 -2.2124
H -1.4873 1.2302 0.8126
C -0.4718 -2.5089 -0.0493
C -0.9873 -0.7005 -2.0886
C -1.6984 -1.8934 -2.0241
C 1.0066 1.7324 -0.2265
H -2.4446 -2.1156 -2.7738
C -0.7099 1.4012 1.5426
H -1.1828 0.0012 -2.8891
F 2.5559 0.9391 2.1592
C 0.2319 -1.3138 -0.1093
C 1.5770 1.8844 2.2273
SMILES: C=C(/C=C\c1ccccc1)C(F)F

24
C6H11F3O4
H -0.8286 -2.1609 -0.9020
O 1.2802 1.1680 0.7327
C 0.2794 -0.6982 -0.3116
C -1.0146 1.4012 0.0395
H 1.1170 1.9694 1.2362
O -1.1160 2.4979 0.9744
C 0.0455 0.4879 0.6075
F -1.4991 4.0927 -0.5286
H -0.2948 0.1197 1.5817
H 2.2130 -2.2652 -1.5354
H 2.1391 -1.1292 0.6478
F -1.9330 4.4055 1.5579
O 0.5812 -3.4781 -1.1123
C 1.2659 -1.6812 0.2992
H -1.9702 0.8916 -0.0379
H -0.7030 1.7858 -0.9314
O -0.9912 -1.2818 -0.5416
H 2.4445 -3.4075 -0.1995
C 1.7269 -2.7385 -0.6779
H 0.7958 -2.1565 1.1629
F -3.1708 3.0975 0.3731
H 0.6985 -0.3097 -1.2503
C -1.9160 3.4991 0.5960
H 0.8502 -4.1094 -1.7807
SMILES: OCC[C@@H](O)[C@@H](O)COC(F)(F)F

24
C6H11F3O4
C 0.2095 1.1386 1.4815
H -0.7656 1.6150 1.3603
F -2.1124 -2.0499 -3.3735
O 1.5686 -0.6626 0.5512
F -1.6405 -0.0146 -3.8995
H 1.2640 2.7738 0.5704
O -0.6158 -0.8816 -2.2137
C 1.2593 2.2278 1.5176
C -1.7665 -0.8532 -2.8857
O -0.7897 -1.6822 1.3482
O 2.5337 1.6133 1.7330
C -0.6129 -1.6965 -1.0218
C -0.7403 -0.8307 0.2225
H 1.0447 2.9323 2.3233
H 0.3401 -2.2175 -1.0181
H -1.4227 -2.4210 -1.0545
F -2.7990 -0.4433 -2.1317
H 0.1983 0.6011 2.4302
C 0.4177 0.1496 0.3443
H 0.5088 0.6968 -0.6009
H 3.2174 2.2816 1.6727
H 0.1286 -1.9029 1.5438
H 2.2558 -0.0918 0.9143
H -1.6812 -0.2820 0.1862
SMILES: OCC[C@@H](O)[C@H](O)COC(F)(F)F